## Bonds broken and formed (computed, isolated molecules, 298.15 K, bond dissociation enthalpies in kcal/mol, ±0.5 kcal/mol)

O=Cc1ccnc(F)n1 + water, O → O=C(O)c1ccnc(F)n1 + hydrogen, [H][H]: ΔH -4.1 kcal/mol
  broken: C-H in O=Cc1ccnc(F)n1 94.2, O-H in water, O 118.6
  formed: C-O in O=C(O)c1ccnc(F)n1 112.8, H-H in hydrogen, [H][H] 104.1